# Bond strengths of COCNC(=O)CC(=O)OC, calculated (isolated molecules, 298.15 K, ±0.02 eV)

bond: radicals formed | bond dissociation enthalpy (eV)
N-H: COC[N]C(=O)CC(=O)OC + [H] | 4.822
C-O: COCNC(=O)C[C]=O + C[O] | 4.411
C-N: COC[NH] + COC(=O)C[C]=O | 4.344
C-H: [CH2]OC(=O)CC(=O)NCOC + [H] | 4.338
C-N: [CH2]OC + COC(=O)CC([NH])=O | 4.271
C-H: [CH2]OCNC(=O)CC(=O)OC + [H] | 4.191
C-H: CO[CH]NC(=O)CC(=O)OC + [H] | 4.098
C-H: COCNC(=O)[CH]C(=O)OC + [H] | 4.025
C-C: [CH2]C(=O)NCOC + CO[C]=O | 3.924
C-O: COCNC(=O)CC([O])=O + [CH3] | 3.907
C-O: [CH3] + COC(=O)CC(=O)NC[O] | 3.658
C-C: COCN[C]=O + [CH2]C(=O)OC | 3.654
C-O: C[O] + [CH2]NC(=O)CC(=O)OC | 3.554